Bond lengths and angles (calculated, gas phase, atoms numbered as in the SMILES, hydrogens last):

NN[C@H]1CCC[C@@H](CC(=O)c2cnccc2S(N)(=O)=O)C1:

bond,length (Å)
N1-N2,1.430
N2-C3,1.459
C3-C4,1.526
C4-C5,1.525
C5-C6,1.524
C6-C7,1.527
C7-C8,1.532
C8-C9,1.506
C9=O10,1.216
C9-C11,1.502
C11:C12,1.396
C12:N13,1.335
N13:C14,1.331
C14:C15,1.392
C15:C16,1.385
C16-S17,1.790
S17-N18,1.618
S17=O19,1.425
S17=O20,1.423
C7-C21,1.526
C21-C3,1.522
C16:C11,1.404

angle,value (degrees)
N1-N2-C3,110.7
N2-C3-C4,114.3
N2-C3-C21,108.1
C4-C3-C21,110.6
C3-C4-C5,111.4
C4-C5-C6,111.1
C5-C6-C7,111.0
C6-C7-C8,111.3
C6-C7-C21,110.7
C8-C7-C21,109.9
C7-C8-C9,113.2
C8-C9-O10,121.3
C8-C9-C11,118.2
O10-C9-C11,120.5

NN[C@H]1CCC[C@@](CNC2CC2)(NC(=O)c2ncncn2)CC1:

bond,length (Å)
N1-N2,1.429
N2-C3,1.463
C3-C4,1.521
C4-C5,1.527
C5-C6,1.531
C6-C7,1.540
C7-C8,1.534
C8-N9,1.456
N9-C10,1.436
C10-C11,1.498
C11-C12,1.507
C7-N13,1.466
N13-C14,1.346
C14=O15,1.216
C14-C16,1.524
C16:N17,1.336
N17:C18,1.330
C18:N19,1.330
N19:C20,1.333
C20:N21,1.330
C7-C22,1.531
C22-C23,1.530
C23-C3,1.525
C12-C10,1.497
N21:C16,1.329

angle,value (degrees)
N1-N2-C3,110.6
N2-C3-C4,109.1
N2-C3-C23,107.8
C4-C3-C23,113.9
C3-C4-C5,115.4
C4-C5-C6,113.7
C5-C6-C7,116.0
C6-C7-C8,108.8
C6-C7-N13,109.6
C6-C7-C22,113.2
C8-C7-N13,109.4
C8-C7-C22,109.6
N13-C7-C22,106.2
C7-C8-N9,112.5

NN[C@H]1CCC[C@@H](S(=O)(=O)Nc2ccncn2)S1:

bond,length (Å)
N1-N2,1.427
N2-C3,1.432
C3-C4,1.520
C4-C5,1.523
C5-C6,1.522
C6-C7,1.529
C7-S8,1.805
S8=O9,1.425
S8=O10,1.430
S8-N11,1.645
N11-C12,1.400
C12:C13,1.393
C13:C14,1.382
C14:N15,1.339
N15:C16,1.327
C16:N17,1.335
C7-S18,1.803
S18-C3,1.865
N17:C12,1.329

angle,value (degrees)
N1-N2-C3,109.9
N2-C3-C4,111.3
N2-C3-S18,115.4
C4-C3-S18,111.5
C3-C4-C5,114.1
C4-C5-C6,111.6
C5-C6-C7,114.3
C6-C7-S8,110.5
C6-C7-S18,115.6
S8-C7-S18,113.3
C7-S8-O9,106.5
C7-S8-O10,110.4
C7-S8-N11,105.0
O9-S8-O10,121.0

NN[C@H]1CCC[C@]1(NO)OC(F)(F)F:

bond,length (Å)
N1-N2,1.431
N2-C3,1.463
C3-C4,1.522
C4-C5,1.528
C5-C6,1.537
C6-C7,1.542
C7-N8,1.440
N8-O9,1.433
C7-O10,1.451
O10-C11,1.337
C11-F12,1.332
C11-F13,1.345
C11-F14,1.327
C7-C3,1.544

angle,value (degrees)
N1-N2-C3,110.5
N2-C3-C4,110.9
N2-C3-C7,107.0
C4-C3-C7,102.5
C3-C4-C5,103.3
C4-C5-C6,104.2
C5-C6-C7,106.1
C6-C7-N8,110.0
C6-C7-O10,111.4
C6-C7-C3,105.6
N8-C7-O10,109.2
N8-C7-C3,117.3
O10-C7-C3,103.1
C7-N8-O9,109.7

NN[C@H]1CCC[C@@]1(NO)OC(F)(F)F:

bond,length (Å)
N1-N2,1.434
N2-C3,1.441
C3-C4,1.522
C4-C5,1.524
C5-C6,1.531
C6-C7,1.532
C7-N8,1.431
N8-O9,1.429
C7-O10,1.469
O10-C11,1.332
C11-F12,1.328
C11-F13,1.348
C11-F14,1.329
C7-C3,1.568

angle,value (degrees)
N1-N2-C3,109.9
N2-C3-C4,113.4
N2-C3-C7,117.1
C4-C3-C7,104.1
C3-C4-C5,102.5
C4-C5-C6,102.8
C5-C6-C7,103.9
C6-C7-N8,112.2
C6-C7-O10,115.6
C6-C7-C3,106.2
N8-C7-O10,108.9
N8-C7-C3,106.6
O10-C7-C3,106.8
C7-N8-O9,109.8

NN[C@H]1CCC[C@H]1[C@H](O)c1cccnn1:

bond,length (Å)
N1-N2,1.428
N2-C3,1.466
C3-C4,1.528
C4-C5,1.523
C5-C6,1.527
C6-C7,1.542
C7-C8,1.533
C8-O9,1.412
C8-C10,1.507
C10:C11,1.395
C11:C12,1.377
C12:C13,1.393
C13:N14,1.330
N14:N15,1.331
C7-C3,1.560
N15:C10,1.333

angle,value (degrees)
N1-N2-C3,114.9
N2-C3-C4,110.5
N2-C3-C7,114.8
C4-C3-C7,105.3
C3-C4-C5,103.5
C4-C5-C6,102.4
C5-C6-C7,105.1
C6-C7-C8,112.1
C6-C7-C3,105.2
C8-C7-C3,113.8
C7-C8-O9,112.2
C7-C8-C10,110.5
O9-C8-C10,108.5
C8-C10-C11,122.2